# Electron affinities of radicals (calculated, isolated molecules, 298.15 K, from a machine-learned potential, ±0.5 kcal/mol)

{"radical": "COC1CC[N]C1NN", "anion": "COC1CC[N-]C1NN", "electron_affinity_kcal_per_mol": 29.9}
{"radical": "COC1CCNC1[N]N", "anion": "COC1CCNC1[N-]N", "electron_affinity_kcal_per_mol": 9.1}
{"radical": "COC1CCNC1N[NH]", "anion": "COC1CCNC1N[NH-]", "electron_affinity_kcal_per_mol": 7.1}
{"radical": "[CH2]C(=O)c1cc2ccc(C(C)(C)C)cc2o1", "anion": "[CH2-]C(=O)c1cc2ccc(C(C)(C)C)cc2o1", "electron_affinity_kcal_per_mol": 51.7}